**Bond lengths and angles, computed (gas phase, atoms numbered as in the SMILES, hydrogens last)**

**O=C(C/C=C/[C@H]1SCC[C@@H]2CCNCC[C@H]21)c1nnc(F)[nH]1**

bond: length (Å)
O1=C2: 1.215
C2-C3: 1.507
C3-C4: 1.506
C4=C5: 1.333
C5-C6: 1.497
C6-S7: 1.820
S7-C8: 1.805
C8-C9: 1.519
C9-C10: 1.530
C10-C11: 1.532
C11-C12: 1.526
C12-N13: 1.459
N13-C14: 1.460
C14-C15: 1.531
C15-C16: 1.532
C2-C17: 1.475
C17:N18: 1.310
N18:N19: 1.383
N19:C20: 1.297
C20-F21: 1.305
C20:N22: 1.347
C16-C6: 1.541
N22:C17: 1.365
C16-C10: 1.535

angle: value (degrees)
O1-C2-C3: 124.1
O1-C2-C17: 118.7
C3-C2-C17: 117.1
C2-C3-C4: 110.2
C3-C4-C5: 122.9
C4-C5-C6: 123.6
C5-C6-S7: 110.9
C5-C6-C16: 114.0
S7-C6-C16: 111.9
C6-S7-C8: 98.6
S7-C8-C9: 112.5
C8-C9-C10: 113.7
C9-C10-C11: 109.2
C9-C10-C16: 111.2

**O=C(C/C=C/[C@H]1SCC[C@@H]2CCNCC[C@@H]21)c1nnc(F)[nH]1**

bond: length (Å)
O1=C2: 1.215
C2-C3: 1.506
C3-C4: 1.508
C4=C5: 1.333
C5-C6: 1.496
C6-S7: 1.821
S7-C8: 1.810
C8-C9: 1.522
C9-C10: 1.529
C10-C11: 1.530
C11-C12: 1.531
C12-N13: 1.460
N13-C14: 1.454
C14-C15: 1.529
C15-C16: 1.527
C2-C17: 1.480
C17:N18: 1.310
N18:N19: 1.384
N19:C20: 1.297
C20-F21: 1.305
C20:N22: 1.346
C16-C6: 1.546
N22:C17: 1.366
C16-C10: 1.538

angle: value (degrees)
O1-C2-C3: 124.5
O1-C2-C17: 118.3
C3-C2-C17: 117.0
C2-C3-C4: 107.1
C3-C4-C5: 122.4
C4-C5-C6: 124.0
C5-C6-S7: 111.4
C5-C6-C16: 111.3
S7-C6-C16: 112.2
C6-S7-C8: 98.9
S7-C8-C9: 112.7
C8-C9-C10: 111.9
C9-C10-C11: 113.0
C9-C10-C16: 113.4